# Calculated bond lengths and angles (isolated molecules, atoms numbered as in the SMILES, hydrogens last)

## C=C[C@@H](S/C=C\c1ccc(N)cc1)[N+](=O)[O-]

| bond | length (Å) |
| --- | --- |
| C1=C2 | 1.330 |
| C2-C3 | 1.490 |
| C3-S4 | 1.804 |
| S4-C5 | 1.756 |
| C5=C6 | 1.342 |
| C6-C7 | 1.461 |
| C7:C8 | 1.399 |
| C8:C9 | 1.387 |
| C9:C10 | 1.396 |
| C10-N11 | 1.393 |
| C10:C12 | 1.397 |
| C12:C13 | 1.384 |
| C3-N14 | 1.518 |
| N14=O15 | 1.223 |
| N14-O16 | 1.216 |
| C13:C7 | 1.400 |

| angle | value (degrees) |
| --- | --- |
| C1-C2-C3 | 121.7 |
| C2-C3-S4 | 109.7 |
| C2-C3-N14 | 110.2 |
| S4-C3-N14 | 109.0 |
| C3-S4-C5 | 99.3 |
| S4-C5-C6 | 125.6 |
| C5-C6-C7 | 128.8 |
| C6-C7-C8 | 123.7 |
| C6-C7-C13 | 118.9 |
| C8-C7-C13 | 117.5 |
| C7-C8-C9 | 121.3 |
| C8-C9-C10 | 120.7 |
| C9-C10-N11 | 120.7 |
| C9-C10-C12 | 118.5 |

## F/N=C/C=C/c1cccs1

| bond | length (Å) |
| --- | --- |
| F1-N2 | 1.408 |
| N2=C3 | 1.280 |
| C3-C4 | 1.444 |
| C4=C5 | 1.345 |
| C5-C6 | 1.444 |
| C6:C7 | 1.375 |
| C7:C8 | 1.417 |
| C8:C9 | 1.366 |
| C9:S10 | 1.711 |
| S10:C6 | 1.724 |

| angle | value (degrees) |
| --- | --- |
| F1-N2-C3 | 108.1 |
| N2-C3-C4 | 118.8 |
| C3-C4-C5 | 121.1 |
| C4-C5-C6 | 126.2 |
| C5-C6-C7 | 126.0 |
| C5-C6-S10 | 123.3 |
| C7-C6-S10 | 110.7 |
| C6-C7-C8 | 113.1 |
| C7-C8-C9 | 112.2 |
| C8-C9-S10 | 112.0 |
| C9-S10-C6 | 92.0 |

## F/N=C\C=C\c1cccs1

| bond | length (Å) |
| --- | --- |
| F1-N2 | 1.413 |
| N2=C3 | 1.281 |
| C3-C4 | 1.444 |
| C4=C5 | 1.347 |
| C5-C6 | 1.443 |
| C6:C7 | 1.375 |
| C7:C8 | 1.417 |
| C8:C9 | 1.367 |
| C9:S10 | 1.711 |
| S10:C6 | 1.724 |

| angle | value (degrees) |
| --- | --- |
| F1-N2-C3 | 109.2 |
| N2-C3-C4 | 128.6 |
| C3-C4-C5 | 120.2 |
| C4-C5-C6 | 126.1 |
| C5-C6-C7 | 126.0 |
| C5-C6-S10 | 123.3 |
| C7-C6-S10 | 110.7 |
| C6-C7-C8 | 113.1 |
| C7-C8-C9 | 112.1 |
| C8-C9-S10 | 112.1 |
| C9-S10-C6 | 92.0 |

## C=CC[C@@H](F)C(N)=O

| bond | length (Å) |
| --- | --- |
| C1=C2 | 1.332 |
| C2-C3 | 1.498 |
| C3-C4 | 1.519 |
| C4-F5 | 1.396 |
| C4-C6 | 1.521 |
| C6-N7 | 1.347 |
| C6=O8 | 1.216 |

| angle | value (degrees) |
| --- | --- |
| C1-C2-C3 | 123.4 |
| C2-C3-C4 | 112.4 |
| C3-C4-F5 | 109.5 |
| C3-C4-C6 | 111.1 |
| F5-C4-C6 | 110.4 |
| C4-C6-N7 | 115.6 |
| C4-C6-O8 | 119.6 |
| N7-C6-O8 | 124.7 |

## C=CN(C)C[C@@H](C)[C@@H]1S[C@@H](N)C[C@@H]1C(C)=O

| bond | length (Å) |
| --- | --- |
| C1=C2 | 1.341 |
| C2-N3 | 1.383 |
| N3-C4 | 1.444 |
| N3-C5 | 1.453 |
| C5-C6 | 1.530 |
| C6-C7 | 1.523 |
| C6-C8 | 1.537 |
| C8-S9 | 1.835 |
| S9-C10 | 1.817 |
| C10-N11 | 1.463 |
| C10-C12 | 1.521 |
| C12-C13 | 1.521 |
| C13-C14 | 1.515 |
| C14-C15 | 1.508 |
| C14=O16 | 1.212 |
| C13-C8 | 1.547 |

| angle | value (degrees) |
| --- | --- |
| C1-C2-N3 | 126.9 |
| C2-N3-C4 | 116.4 |
| C2-N3-C5 | 117.2 |
| C4-N3-C5 | 115.4 |
| N3-C5-C6 | 113.5 |
| C5-C6-C7 | 109.3 |
| C5-C6-C8 | 109.6 |
| C7-C6-C8 | 115.7 |
| C6-C8-S9 | 112.2 |
| C6-C8-C13 | 116.8 |
| S9-C8-C13 | 104.5 |
| C8-S9-C10 | 95.4 |
| S9-C10-N11 | 109.9 |
| S9-C10-C12 | 105.3 |

## C=CN(C)C[C@@H](C)[C@@H]1S[C@H](N)C[C@@H]1C(C)=O

| bond | length (Å) |
| --- | --- |
| C1=C2 | 1.343 |
| C2-N3 | 1.380 |
| N3-C4 | 1.450 |
| N3-C5 | 1.450 |
| C5-C6 | 1.532 |
| C6-C7 | 1.522 |
| C6-C8 | 1.536 |
| C8-S9 | 1.827 |
| S9-C10 | 1.861 |
| C10-N11 | 1.437 |
| C10-C12 | 1.520 |
| C12-C13 | 1.516 |
| C13-C14 | 1.519 |
| C14-C15 | 1.507 |
| C14=O16 | 1.212 |
| C13-C8 | 1.549 |

| angle | value (degrees) |
| --- | --- |
| C1-C2-N3 | 127.6 |
| C2-N3-C4 | 116.9 |
| C2-N3-C5 | 118.0 |
| C4-N3-C5 | 116.0 |
| N3-C5-C6 | 113.3 |
| C5-C6-C7 | 109.4 |
| C5-C6-C8 | 109.3 |
| C7-C6-C8 | 116.0 |
| C6-C8-S9 | 113.5 |
| C6-C8-C13 | 116.5 |
| S9-C8-C13 | 104.3 |
| C8-S9-C10 | 95.9 |
| S9-C10-N11 | 115.2 |
| S9-C10-C12 | 105.0 |